Computed bonds broken and formed (isolated molecules, 298.15 K, bond dissociation enthalpies in kJ/mol, from a machine-learned potential, ±2 kJ/mol)

[N-]=[N+]=CC1CCCC1 + O → OC1CCCC1 + C=[N+]=[N-]
Broken: C-C in [N-]=[N+]=CC1CCCC1 347, O-H in O 496
Formed: C-O in OC1CCCC1 389, C-H in C=[N+]=[N-] 411
ΔH = 843 - 800 = 43 kJ/mol